**Geometry of N#CC/C=C\C=C\O, C6H7NO, computed (isolated molecules, Å, at the energy minimum)**

Rotational constants (GHz): 5.420, 0.759, 0.706

15
N#CC/C=C\C=C\O C6H7NO
N -3.062 -0.962 2.300
C -2.122 -1.199 1.670
C -0.939 -1.498 0.856
C -1.036 -0.884 -0.513
C -0.222 0.066 -0.995
C 0.883 0.706 -0.312
C 1.629 1.634 -0.927
O 2.674 2.308 -0.393
H -0.060 -1.150 1.394
H -0.858 -2.583 0.780
H -1.837 -1.252 -1.139
H -0.405 0.406 -2.008
H 1.108 0.447 0.716
H 1.446 1.934 -1.949
H 2.801 2.027 0.517